Boat cut from gold, Au24, computed

Root-mean-square spreads of the atoms along three axes (Å): as cut 3.8 × 3.0 × 1.3, relaxed 3.1 × 1.9 × 1.4

Energy released: 14.0 eV, error not measured